Electron affinities of radicals, computed (isolated molecules, 298.15 K, from a machine-learned potential, ±1.9 kJ/mol)

| radical | anion | electron affinity (kJ/mol) |
| --- | --- | --- |
| [NH]c1cc[nH]n1 | [NH-]c1cc[nH]n1 | 121.5 |
| CC(C)(C)[CH]S(N)(=O)=O | CC(C)(C)[CH-]S(N)(=O)=O | 190.6 |
| NC1=N[N]C=C1 | Nc1cc[n-]n1 | 213.4 |
| [NH]C(=O)c1cocn1 | [NH-]C(=O)c1cocn1 | 294.0 |
| [C]#CC1CC(CC)CO1 | [C-]#CC1CC(CC)CO1 | 300.9 |
| CC(C)(C)CS([NH])(=O)=O | CC(C)(C)CS([NH-])(=O)=O | 311.6 |
| [NH]C(=O)c1ccon1 | [NH-]C(=O)c1ccon1 | 316.4 |
| [NH]C(=O)C1OCOO1 | [NH-]C(=O)C1OCOO1 | 319.0 |